Bonds broken and formed (computed, isolated molecules, 298.15 K, bond dissociation enthalpies in kJ/mol, from a machine-learned potential, ±2 kJ/mol):

CCc1ccnnc1C=NO + chlorine (ClCl) → hydrogen chloride (Cl) + CC(Cl)c1ccnnc1C=NO
Broken: H-C in CCc1ccnnc1C=NO 366, Cl-Cl in chlorine (ClCl) 242
Formed: H-Cl in hydrogen chloride (Cl) 431, C-Cl in CC(Cl)c1ccnnc1C=NO 299
ΔH = 608 - 730 = -122 kJ/mol